Deprotonation enthalpies, calculated (gas phase, 298.15 K, machine-learned potential, ±0.02 eV)

**CC(CCS(C)(=O)=O)O[N+](=O)[O-]**

| ion formed | atom | deprotonation enthalpy (eV) |
| --- | --- | --- |
| CC(C[CH-]S(C)(=O)=O)O[N+](=O)[O-] | C | 15.482 |
| [CH2-]S(=O)(=O)CCC(C)O[N+](=O)[O-] | C | 15.582 |

**CC(CCS(C)(=O)=O)S(C)(=O)=O**

| ion formed | atom | deprotonation enthalpy (eV) |
| --- | --- | --- |
| [CH2-]S(=O)(=O)C(C)CCS(C)(=O)=O | C | 15.375 |
| [CH2-]S(=O)(=O)CCC(C)S(C)(=O)=O | C | 15.406 |
| C[C-](CCS(C)(=O)=O)S(C)(=O)=O | C | 15.463 |
| CC(C[CH-]S(C)(=O)=O)S(C)(=O)=O | C | 15.495 |

**CC(CCS(C)(=O)=O)[N+](=O)[O-]**

| ion formed | atom | deprotonation enthalpy (eV) |
| --- | --- | --- |
| C[C-](CCS(C)(=O)=O)[N+](=O)[O-] | C | 14.832 |
| CC(C[CH-]S(C)(=O)=O)[N+](=O)[O-] | C | 15.419 |
| [CH2-]S(=O)(=O)CCC(C)[N+](=O)[O-] | C | 15.506 |

**CC(CCS(C)(=O)=O)c1ccccc1**

| ion formed | atom | deprotonation enthalpy (eV) |
| --- | --- | --- |
| [CH2-]S(=O)(=O)CCC(C)c1ccccc1 | C | 15.793 |
| CC(C[CH-]S(C)(=O)=O)c1ccccc1 | C | 15.854 |

**CC(CCS)C(C)(C)C**

| ion formed | atom | deprotonation enthalpy (eV) |
| --- | --- | --- |
| CC(CC[S-])C(C)(C)C | S | 15.277 |

**CC(CCS)C(F)(F)F**

| ion formed | atom | deprotonation enthalpy (eV) |
| --- | --- | --- |
| CC(CC[S-])C(F)(F)F | S | 14.961 |

**CC(CCS)C(N)=O**

| ion formed | atom | deprotonation enthalpy (eV) |
| --- | --- | --- |
| CC(CC[S-])C(N)=O | S | 14.727 |
| CC(CCS)C([NH-])=O | N | 15.425 |
| C[C-](CCS)C(N)=O | C | 16.094 |

**CC(CCS)Cc1ccccc1**

| ion formed | atom | deprotonation enthalpy (eV) |
| --- | --- | --- |
| CC(CC[S-])Cc1ccccc1 | S | 15.126 |